**Conformers of CC(C)[C@H]1C[C@@H]2CCCCCC[C@H]2CCS1 (calculated, isolated molecules, atoms numbered as in the SMILES, hydrogens last, ±0.4 kJ/mol)**

| conformer | shape | relative energy (kJ/mol) |
| --- | --- | --- |
| 1 | C1-C2-C4-C5 175° | 0.00 |
| 2 | C1-C2-C4-C5 -51° | 0.25 |
| 3 | C1-C2-C4-C5 172° | 2.07 |
| 4 | C1-C2-C4-C5 60° | 3.18 |
| 5 | C1-C2-C4-C5 176° | 4.83 |